**Isomers (calculated, gas phase, 298.15 K)**

**C7H14O2 (±0.8 kJ/mol)**

isomer: ΔH relative to the lowest isomer listed (kJ/mol)
- CC/C=C(\O)CCOC: 0
- CC/C=C(/O)CCOC: 8

**C9H10N2O (±2 kJ/mol)**

- N#Cc1ccc(CCO)c(N)c1: 0
- C[C@@](O)(C#N)c1ccc(N)cc1: 9
- C=Cc1cnccc1NC(C)=O: 10